## Conformers (computed, isolated molecules, atoms numbered as in the SMILES, hydrogens last, machine-learned potential, ±0.004 eV)

### O=C1O[C@H](C2CC2)C[C@@H]1[N+](=O)[O-]

conformer: shape | energy above the lowest (eV)
1: O3-C4-C5-C6 151°; C8-C9-N10-O11 134° | 0.000
2: O3-C4-C5-C6 32°; C8-C9-N10-O11 132° | 0.016
3: O3-C4-C5-C6 80°; C8-C9-N10-O11 -50° | 0.027

### O=C1O[C@H](CO)C[C@@H]1Br

1: O3-C4-C5-O6 -62°; C4-C5-O6-H13 66° | 0.000
2: O3-C4-C5-O6 61°; C4-C5-O6-H13 -60° | 0.020
3: O3-C4-C5-O6 64°; C4-C5-O6-H13 -61° | 0.022
4: O3-C4-C5-O6 176°; C4-C5-O6-H13 180° | 0.058
5: O3-C4-C5-O6 180°; C4-C5-O6-H13 -177° | 0.081